Electron affinities of radicals (calculated, gas phase, 298.15 K, from a machine-learned potential, ±0.5 kcal/mol)

{"radical": "[CH2]C(=O)NC(O)Cc1cn(C#N)nn1", "anion": "[CH2-]C(=O)NC(O)Cc1cn(C#N)nn1", "electron_affinity_kcal_per_mol": 55.2}
{"radical": "NC(=O)[CH]NS(=O)(=O)CC(=O)O", "anion": "NC(=O)[CH-]NS(=O)(=O)CC(=O)O", "electron_affinity_kcal_per_mol": 67.7}
{"radical": "CC(=O)NC([O])Cc1cn(C#N)nn1", "anion": "CC(=O)NC([O-])Cc1cn(C#N)nn1", "electron_affinity_kcal_per_mol": 77.3}
{"radical": "NC(=O)CNS(=O)(=O)[CH]C(=O)O", "anion": "NC(=O)CNS(=O)(=O)[CH-]C(=O)O", "electron_affinity_kcal_per_mol": 82.2}
{"radical": "CC(=O)[N]C(O)Cc1cn(C#N)nn1", "anion": "CC(=O)[N-]C(O)Cc1cn(C#N)nn1", "electron_affinity_kcal_per_mol": 85.6}
{"radical": "NC(=O)C[N]S(=O)(=O)CC(=O)O", "anion": "NC(=O)C[N-]S(=O)(=O)CC(=O)O", "electron_affinity_kcal_per_mol": 88.5}
{"radical": "[NH]C(=O)CNS(=O)(=O)CC(=O)O", "anion": "[NH-]C(=O)CNS(=O)(=O)CC(=O)O", "electron_affinity_kcal_per_mol": 97.5}
{"radical": "NC(=O)CNS(=O)(=O)CC([O])=O", "anion": "NC(=O)CNS(=O)(=O)CC(=O)[O-]", "electron_affinity_kcal_per_mol": 110.7}